Conformers of C[Si](C)(C)/C=C/[C@H](O)c1ccc(F)cc1 (computed, gas phase, atoms numbered as in the SMILES, hydrogens last, machine-learned potential, ±0.4 kJ/mol):

conformer: shape | ΔE (kJ/mol)
1: C1-Si2-C5-C6 -3°; C5-C6-C7-O8 -122°; C6-C7-O8-H28 53°; C6-C7-C9-C10 110° | 0.0
2: C1-Si2-C5-C6 -120°; C5-C6-C7-O8 8°; C6-C7-O8-H28 51°; C6-C7-C9-C10 81° | 2.4
3: C1-Si2-C5-C6 126°; C5-C6-C7-O8 3°; C6-C7-O8-H28 -77°; C6-C7-C9-C10 -145° | 2.8
4: C1-Si2-C5-C6 -177°; C5-C6-C7-O8 -121°; C6-C7-O8-H28 51°; C6-C7-C9-C10 -76° | 4.8